# Proton affinities of C1COC2CSNC2C1, computed (isolated molecules, 298.15 K, ±0.02 eV)

| ion formed | atom | proton affinity (eV) |
| --- | --- | --- |
| C1COC2CS[NH2+]C2C1 | N | 9.513 |
| C1COC2C[SH+]NC2C1 | S | 9.004 |
| C1C[OH+]C2CSNC2C1 | O | 8.703 |